# Tautomers, calculated (gas phase, 298.15 K, ±0.7 kcal/mol)

| tautomer A | tautomer B | ΔH (A to B) (kcal/mol) | ΔG (A to B) (kcal/mol) |
| --- | --- | --- | --- |
| FC(F)(F)COC(=S)Cc1ccc(Cl)cc1 | FC(F)(F)COC(S)=Cc1ccc(Cl)cc1 | 13.6 | 12.7 |
| FC(F)(F)c1ccc(CC(=S)OC[SiH3])cc1 | FC(F)(F)c1ccc(C=C(S)OC[SiH3])cc1 | 12.3 | 11.7 |
| FCCC(=S)OCOc1ccccc1 | FCC=C(S)OCOc1ccccc1 | 15.8 | 15.3 |